# Conformers, computed (gas phase, atoms numbered as in the SMILES, hydrogens last, ±0.1 kcal/mol)

## C[S@](=O)[C@@H]1C(=O)NC(=O)[C@@H]1CCl

| conformer | shape | energy above the lowest (kcal/mol) |
| --- | --- | --- |
| 1 | C1-S2-C4-C5 -73°; C8-C10-C11-Cl12 -58° | 0.00 |
| 2 | C1-S2-C4-C5 -162°; C8-C10-C11-Cl12 160° | 2.31 |
| 3 | C1-S2-C4-C5 -76°; C8-C10-C11-Cl12 163° | 2.54 |
| 4 | C1-S2-C4-C5 -71°; C8-C10-C11-Cl12 76° | 3.20 |
| 5 | C1-S2-C4-C5 -72°; C8-C10-C11-Cl12 64° | 3.58 |

## C=COB(OCNc1ccccc1)c1nnnn1C(=O)O

| conformer | shape | energy above the lowest (kcal/mol) |
| --- | --- | --- |
| 1 | C1-C2-O3-B4 178°; C2-O3-B4-O5 -4°; O3-B4-O5-C6 -175°; B4-O5-C6-N7 -10°; O5-C6-N7-C8 -67°; hydrogen bond O21-H···N17 2.05 Å | 0.00 |
| 2 | C1-C2-O3-B4 179°; C2-O3-B4-O5 3°; O3-B4-O5-C6 175°; B4-O5-C6-N7 18°; O5-C6-N7-C8 62° | 1.75 |
| 3 | C1-C2-O3-B4 56°; C2-O3-B4-O5 -177°; O3-B4-O5-C6 180°; B4-O5-C6-N7 94°; O5-C6-N7-C8 -76° | 2.67 |
| 4 | C1-C2-O3-B4 -58°; C2-O3-B4-O5 179°; O3-B4-O5-C6 -176°; B4-O5-C6-N7 -14°; O5-C6-N7-C8 -64° | 3.37 |
| 5 | C1-C2-O3-B4 -173°; C2-O3-B4-O5 -173°; O3-B4-O5-C6 6°; B4-O5-C6-N7 117°; O5-C6-N7-C8 -66° | 6.66 |

## C=C(C)c1ncccc1C(N)=O

| conformer | shape | energy above the lowest (kcal/mol) |
| --- | --- | --- |
| 1 | C1-C2-C4-N5 -134°; C8-C9-C10-N11 -134°; C9-C10-N11-H21 -172° | 0.00 |
| 2 | C1-C2-C4-N5 -119°; C8-C9-C10-N11 53°; C9-C10-N11-H21 175° | 1.55 |
| 3 | C1-C2-C4-N5 -32°; C8-C9-C10-N11 -55°; C9-C10-N11-H21 -19° | 2.52 |